## Proton affinities, computed (isolated molecules, 298.15 K, machine-learned potential, ±0.5 kcal/mol)

### C=CC1=NNCC1

ion formed,atom,proton affinity (kcal/mol)
C=CC1=[NH+]NCC1,N,218.1
C=CC1=N[NH2+]CC1,N,217.0

### CC(=O)Nc1nc(Cc2ccccc2)co1

ion formed,atom,proton affinity (kcal/mol)
CC(=O)Nc1[nH+]c(Cc2ccccc2)co1,N,230.0
CC(=[OH+])Nc1nc(Cc2ccccc2)co1,O,208.3

### Nc1ccc(CC=C=O)cc1

ion formed,atom,proton affinity (kcal/mol)
[NH3+]c1ccc(CC=C=O)cc1,N,211.1

### NCC(O)C=CC(=O)c1ccc([N+](=O)[O-])cc1

ion formed,atom,proton affinity (kcal/mol)
[NH3+]CC(O)C=CC(=O)c1ccc([N+](=O)[O-])cc1,N,223.5
NCC(O)C=CC(=[OH+])c1ccc([N+](=O)[O-])cc1,O,205.4

### COc1nc(F)c[nH]1

ion formed,atom,proton affinity (kcal/mol)
COc1[nH]cc(F)[nH+]1,N,216.2
C[OH+]c1nc(F)c[nH]1,O,171.1